**Isomers of C10H15ClN2OS2, calculated (gas phase, 298.15 K, from a machine-learned potential, ±1.1 kJ/mol)**

| isomer | enthalpy above the lowest of these (kJ/mol) |
| --- | --- |
| CS[C@@]1(SCc2noc(C)n2)CCC[C@H]1Cl | 5.4 |
| CS[C@@]1(SCc2noc(C)n2)CCC[C@@H]1Cl | 0.0 |